Calculated reaction enthalpies from bond strengths (gas phase, 298.15 K, bond dissociation enthalpies in kcal/mol, ±0.5 kcal/mol)

C=CCCO + hydrogen peroxide (OO) → OC=CCCO + water (O): ΔH -68.6 kcal/mol
  broken: C-H in C=CCCO 111.3, O-O in hydrogen peroxide (OO) 50.1
  formed: C-O in OC=CCCO 111.4, H-O in water (O) 118.6

OCCC1C=CCC=C1 + chlorine (ClCl) → OCCCl + ClC1C=CCC=C1: ΔH -23.7 kcal/mol
  broken: C-C in OCCC1C=CCC=C1 65.5, Cl-Cl in chlorine (ClCl) 57.8
  formed: C-Cl in OCCCl 86.0, C-Cl in ClC1C=CCC=C1 61.0